Geometry of COC(=O)c1cnccc1NCc1ccccc1, C14H14N2O2 (calculated, gas phase, Å, at the energy minimum):

32
COC(=O)c1cnccc1NCc1ccccc1
C 0.69 0.77 1.54
C 3.25 1.19 -2.97
N 0.71 -0.76 3.41
C -0.44 0.15 0.97
H 0.66 -0.61 -1.71
C 0.83 1.52 -1.61
H -3.47 -3.86 0.55
H 2.80 -0.91 -2.92
C 1.20 0.29 2.72
H 1.17 1.60 1.05
H -1.79 0.08 -0.51
H 2.07 0.76 3.16
C 1.26 0.25 -1.97
H -3.87 -4.16 2.27
O -2.54 -2.68 1.98
C 1.61 2.62 -1.93
H 1.29 3.62 -1.65
C -0.35 -1.34 2.87
H -0.76 -2.19 3.41
H -1.26 1.98 -1.65
C -2.15 -1.68 1.18
N -0.99 0.59 -0.18
C -0.50 1.73 -0.91
C -3.68 -3.40 1.52
C 2.82 2.46 -2.61
H 4.19 1.06 -3.49
H -4.53 -2.74 1.42
H -0.41 2.60 -0.25
O -2.73 -1.42 0.14
C -0.97 -0.95 1.68
C 2.47 0.08 -2.65
H 3.42 3.33 -2.85

Rotational constants (GHz): 0.800, 0.232, 0.205